# Heats of reaction, computed (isolated molecules, 298.15 K, ±0.5 to 1.2 kcal/mol)

reaction	type	ΔH (kcal/mol)	ΔG (kcal/mol)
C=Cc1cn[nH]c1 + O -> OCCc1cn[nH]c1	addition of water to the C=C bond	-6.8	4.4
C=Cc1cn[nH]c1 + ClCl -> C=Cc1c[nH]nc1Cl + Cl	chlorination of the aromatic ring	-27.7	-27.3
C=Cc1cn[nH]c1NCC + C -> C=Cc1cn[nH]c1NC + CC	exchange of groups with methane	4.7	4.0
C=Cc1cn[nH]c1NCC + Cl -> CCNc1[nH]ncc1C(C)Cl	addition of hydrogen chloride to the C=C bond	-15.0	-4.3
C=Cc1cnc(Br)nc1C(=O)Cc1nc2cnncc2[nH]1 + BrBr -> O=C(Cc1nc2cnncc2[nH]1)c1nc(Br)ncc1C(Br)CBr	addition of bromine to the C=C bond	-25.4	-13.0
C=Cc1cnc(Br)nc1C(=O)Cc1nc2cnncc2[nH]1 + C -> C=Cc1cnc(Br)nc1C + O=CCc1nc2cnncc2[nH]1	exchange of groups with methane	5.5	1.4
C=Cc1cnc(Cc2ccc(C(N)=O)s2)cn1 + O -> C=Cc1cnc(Cc2ccc(C(=O)O)s2)cn1 + N	hydrolysis of the C(=O)-N bond	0.3	0.6
C=Cc1cnc(Cc2ccc(C(N)=O)s2)cn1 + C -> C=C + Cc1cnc(Cc2ccc(C(N)=O)s2)cn1	exchange of groups with methane	6.6	4.9
C=Cc1cnc(OCC)nc1C + C -> C=C + CCOc1ncc(C)c(C)n1	exchange of groups with methane	5.8	4.7
C=Cc1cnc(OCC)nc1C + [H][H] -> CCOc1ncc(CC)c(C)n1	hydrogenation of the C=C bond	-28.6	-20.1
C=Cc1cncc(OC2(C)c3occ(CC(C)=O)c3CC2C)c1 + C -> C=Cc1cncc(OC2(C)c3occ(C)c3CC2C)c1 + CC(C)=O	exchange of groups with methane	4.5	1.3
C=Cc1cncc(OC2(C)c3occ(CC(C)=O)c3CC2C)c1 + BrBr -> CC(=O)Cc1coc2c1CC(C)C2(C)Oc1cncc(C(Br)CBr)c1	addition of bromine to the C=C bond	-25.3	-12.4
C=Cc1cnn[nH]1 + C -> C=C + Cc1cnn[nH]1	exchange of groups with methane	6.3	5.2
C=Cc1cnn[nH]1 + Br -> BrCCc1cnn[nH]1	addition of hydrogen bromide to the C=C bond	-15.3	-4.3
C=Cc1cnnc(O)n1 + O -> CC(O)c1cnnc(O)n1	addition of water to the C=C bond	-10.4	0.8
C=Cc1cnnc(O)n1 + Cl -> CC(Cl)c1cnnc(O)n1	addition of hydrogen chloride to the C=C bond	-12.8	-2.1
C=Cc1cnoc1 + Br -> CC(Br)c1cnoc1	addition of hydrogen bromide to the C=C bond	-15.3	-4.7
C=Cc1cnoc1 + O -> CC(O)c1cnoc1	addition of water to the C=C bond	-8.8	2.3
C=Cc1cnoc1OC + O -> COc1oncc1C(C)O	addition of water to the C=C bond	-8.8	2.3
C=Cc1cnoc1OC + O -> COc1oncc1CCO	addition of water to the C=C bond	-6.4	4.8
C=Cc1cnsc1 + Cl -> ClCCc1cnsc1	addition of hydrogen chloride to the C=C bond	-12.3	-2.0
C=Cc1cnsc1 + Cl -> CC(Cl)c1cnsc1	addition of hydrogen chloride to the C=C bond	-13.5	-2.7